## Deprotonation enthalpies, calculated (isolated molecules, 298.15 K, from a machine-learned potential, ±2 kJ/mol)

### C=C(C)C(C)OS(C)(=O)=O

ion formed: atom, deprotonation enthalpy (kJ/mol)
- C=C(C)C(C)OS([CH2-])(=O)=O: C, 1511.7

### CC(=O)c1cccc(NCC#N)c1

- CC(=O)c1cccc([N-]CC#N)c1: N, 1440.5
- CC(=O)c1cccc(N[CH-]C#N)c1: C, 1494.5
- [CH2-]C(=O)c1cccc(NCC#N)c1: C, 1497.7

### C=CC(CC(C)=O)OC(=O)C[SiH3]

- C=CC(CC(C)=O)OC(=O)[CH-][SiH3]: C, 1455.6
- C=CC([CH-]C(C)=O)OC(=O)C[SiH3]: C, 1479.5
- C=CC(CC([CH2-])=O)OC(=O)C[SiH3]: C, 1505.9

### CC(=O)OCS(=O)(=O)NCc1ccccc1

- CC(=O)OCS(=O)(=O)[N-]Cc1ccccc1: N, 1412.3
- [CH2-]C(=O)OCS(=O)(=O)NCc1ccccc1: C, 1457.0
- CC(=O)O[CH-]S(=O)(=O)NCc1ccccc1: C, 1512.1

### C#Cc1ccc(O)c(Br)c1

- C#Cc1ccc([O-])c(Br)c1: O, 1404.3
- [C-]#Cc1ccc(O)c(Br)c1: C, 1539.4

### CC(=O)C1SC1(N)F

- [CH2-]C(=O)C1SC1(N)F: C, 1459.4
- CC(=O)[C-]1SC1(N)F: C, 1496.0

### O=[N+]([O-])c1cccc(S(=O)(=O)NCF)c1

- O=[N+]([O-])c1cccc(S(=O)(=O)[N-]CF)c1: N, 1368.9